Bond dissociation enthalpies of CC(C)(C)c1cccc(S(=O)(=O)NCC2CC2)c1 (computed, isolated molecules, 298.15 K, ±3 kJ/mol):

{"bond": "N-S", "radicals_formed": "CC(C)(C)c1cccc([S](=O)=O)c1 + [NH]CC1CC1", "bond_dissociation_enthalpy_kj_per_mol": 309.2}
{"bond": "C-C", "radicals_formed": "methyl radical ([CH3]) + C[C](C)c1cccc(S(=O)(=O)NCC2CC2)c1", "bond_dissociation_enthalpy_kj_per_mol": 314.7}
{"bond": "C-S", "radicals_formed": "CC(C)(C)c1c[c]ccc1 + O=[S](=O)NCC1CC1", "bond_dissociation_enthalpy_kj_per_mol": 354.6}
{"bond": "C-N", "radicals_formed": "CC(C)(C)c1cccc(S([NH])(=O)=O)c1 + [CH2]C1CC1", "bond_dissociation_enthalpy_kj_per_mol": 363.3}
{"bond": "C-H", "radicals_formed": "CC(C)(C)c1cccc(S(=O)(=O)N[CH]C2CC2)c1 + hydrogen atom ([H])", "bond_dissociation_enthalpy_kj_per_mol": 390.3}
{"bond": "C-C", "radicals_formed": "[CH2]NS(=O)(=O)c1cccc(C(C)(C)C)c1 + [CH]1CC1", "bond_dissociation_enthalpy_kj_per_mol": 393.8}
{"bond": "C-C", "radicals_formed": "tert-butyl radical (C[C](C)C) + O=S(=O)(NCC1CC1)c1c[c]ccc1", "bond_dissociation_enthalpy_kj_per_mol": 412.4}
{"bond": "N-H", "radicals_formed": "CC(C)(C)c1cccc(S(=O)(=O)[N]CC2CC2)c1 + hydrogen atom ([H])", "bond_dissociation_enthalpy_kj_per_mol": 421.4}
{"bond": "C-H", "radicals_formed": "[CH2]C(C)(C)c1cccc(S(=O)(=O)NCC2CC2)c1 + hydrogen atom ([H])", "bond_dissociation_enthalpy_kj_per_mol": 423.5}
{"bond": "C-H", "radicals_formed": "CC(C)(C)c1cccc(S(=O)(=O)NC[C]2CC2)c1 + hydrogen atom ([H])", "bond_dissociation_enthalpy_kj_per_mol": 446.6}
{"bond": "C-H", "radicals_formed": "CC(C)(C)c1cccc(S(=O)(=O)NCC2[CH]C2)c1 + hydrogen atom ([H])", "bond_dissociation_enthalpy_kj_per_mol": 452.7}
{"bond": "C-H", "radicals_formed": "CC(C)(C)c1[c]ccc(S(=O)(=O)NCC2CC2)c1 + hydrogen atom ([H])", "bond_dissociation_enthalpy_kj_per_mol": 463.6}
{"bond": "C-H", "radicals_formed": "CC(C)(C)c1[c]c(S(=O)(=O)NCC2CC2)ccc1 + hydrogen atom ([H])", "bond_dissociation_enthalpy_kj_per_mol": 467.5}
{"bond": "C-H", "radicals_formed": "CC(C)(C)c1c[c]cc(S(=O)(=O)NCC2CC2)c1 + hydrogen atom ([H])", "bond_dissociation_enthalpy_kj_per_mol": 468.3}
{"bond": "C-H", "radicals_formed": "CC(C)(C)c1cc[c]c(S(=O)(=O)NCC2CC2)c1 + hydrogen atom ([H])", "bond_dissociation_enthalpy_kj_per_mol": 475.6}